Tautomers, computed (isolated molecules, 298.15 K, ±0.5 kcal/mol):

tautomer A: tautomer B | ΔH (A to B) (kcal/mol) | ΔG (A to B) (kcal/mol)
[N-]=[N+]=NC(=O)C=C(O)OC=C(O)O: [N-]=[N+]=NC(=O)CC(=O)OCC(=O)O | -33.6 | -35.0
[N-]=[N+]=NC(=O)CC(=O)OC=C(O)O: [N-]=[N+]=NC(=O)CC(=O)OCC(=O)O | -23.3 | -23.5
[N-]=[N+]=NC(=O)C=C(O)OCC(=O)O: [N-]=[N+]=NC(=O)CC(=O)OCC(=O)O | -7.4 | -8.7
[N-]=[N+]=NC(O)=CC(=O)OC=C(O)O: [N-]=[N+]=NC(=O)CC(=O)OCC(=O)O | -30.0 | -30.1
COC(=O)c1cc(OC)n[nH]1: COC(=O)c1cc(OC)[nH]n1 | 4.4 | 4.4
COC1=CC(=C(O)OC)N=N1: COC(=O)c1cc(OC)[nH]n1 | -28.2 | -28.4
COC(=O)C1C=C(OC)N=N1: COC(=O)c1cc(OC)[nH]n1 | -27.2 | -27.1
N#CCC=CC(O)=Cc1ccccc1: N#CCC=CC(=O)Cc1ccccc1 | -4.6 | -4.9
N#CC=CCC(=O)Cc1ccccc1: N#CCC=CC(=O)Cc1ccccc1 | 1.1 | 0.8
N#CC=CCC(O)=Cc1ccccc1: N#CCC=CC(=O)Cc1ccccc1 | -6.7 | -7.1
N#CC=CC=C(O)Cc1ccccc1: N#CCC=CC(=O)Cc1ccccc1 | -2.9 | -3.2
C#CCC1C=C(O)OC1: C#CCC1COC(=O)C1 | -23.2 | -22.9
N#CC1C=C(O)N(Br)C1: N#CC1CC(=O)N(Br)C1 | -21.2 | -21.2
CN(C)C(O)=CO: CN(C)C(=O)CO | -25.1 | -26.1
CN(C)C(O)C=O: CN(C)C(=O)CO | -17.8 | -18.7
CC(=O)CC(O)=C(O)O: CC(=O)CC(O)C(=O)O | -23.2 | -21.9
C=C(O)CC(O)C(=O)O: CC(=O)CC(O)C(=O)O | -12.2 | -12.3
C=C(O)C=C(O)C(O)O: CC(=O)CC(O)C(=O)O | -32.6 | -32.2
C=C(O)CC(=O)C(O)O: CC(=O)CC(O)C(=O)O | -28.4 | -27.8
C=C(O)OCC#CCS(C)(=O)=O: CC(=O)OCC#CCS(C)(=O)=O | -26.6 | -26.9